# Bond strengths (calculated, gas phase, 298.15 K, from a machine-learned potential, ±0.6 kcal/mol)

## COc1ccc(CC(Cl)C(F)F)cc1

bond: radicals formed | bond dissociation enthalpy (kcal/mol)
- C-F: COc1ccc(CC(Cl)[CH]F)cc1 + [F] (fluorine atom) | 118.5
- C-H: COc1[c]cc(CC(Cl)C(F)F)cc1 + [H] (hydrogen atom) | 112.6
- C-H: COc1c[c]c(CC(Cl)C(F)F)cc1 + [H] (hydrogen atom) | 112.4
- C-C: COc1cc[c]cc1 + [CH2]C(Cl)C(F)F | 104.2
- C-O: C[O] (methoxy radical) + FC(F)C(Cl)Cc1cc[c]cc1 | 102.0
- C-H: COc1ccc(CC(Cl)[C](F)F)cc1 + [H] (hydrogen atom) | 100.5
- C-H: [CH2]Oc1ccc(CC(Cl)C(F)F)cc1 + [H] (hydrogen atom) | 97.8
- C-H: COc1ccc(C[C](Cl)C(F)F)cc1 + [H] (hydrogen atom) | 97.4
- C-C: COc1ccc(C[CH]Cl)cc1 + F[CH]F | 91.4
- C-H: COc1ccc([CH]C(Cl)C(F)F)cc1 + [H] (hydrogen atom) | 88.2
- C-Cl: COc1ccc(C[CH]C(F)F)cc1 + [Cl] (chlorine atom) | 84.1
- C-C: [CH2]c1ccc(OC)cc1 + FC(F)[CH]Cl | 77.6
- C-O: [CH3] (methyl radical) + [O]c1ccc(CC(Cl)C(F)F)cc1 | 64.9

## CCC1CCCC(CC)C1

- C-H: [CH2]CC1CCCC(CC)C1 + [H] (hydrogen atom) | 100.9
- C-H: CCC1[CH]CCC(CC)C1 + [H] (hydrogen atom) | 99.1
- C-H: CCC1[CH]C(CC)CCC1 + [H] (hydrogen atom) | 98.8
- C-H: CCC1C[CH]CC(CC)C1 + [H] (hydrogen atom) | 98.7
- C-H: C[CH]C1CCCC(CC)C1 + [H] (hydrogen atom) | 98.6
- C-H: CC[C]1CCCC(CC)C1 + [H] (hydrogen atom) | 97.2
- C-C: [CH3] (methyl radical) + [CH2]C1CCCC(CC)C1 | 89.1
- C-C: [CH2]C (ethyl radical) + CCC1C[CH]CCC1 | 87.6

## COC(=O)c1nnsc1NO

- C-C: CO[C]=O + ONc1[c]nns1 | 114.6
- C-O: C[O] (methoxy radical) + O=[C]c1nnsc1NO | 101.4
- C-H: [CH2]OC(=O)c1nnsc1NO + [H] (hydrogen atom) | 99.5
- C-N: COC(=O)c1[c]snn1 + [NH]O | 93.9
- C-O: [CH3] (methyl radical) + [O]C(=O)c1nnsc1NO | 90.8
- N-H: COC(=O)c1nnsc1[N]O + [H] (hydrogen atom) | 80.4
- O-H: COC(=O)c1nnsc1N[O] + [H] (hydrogen atom) | 74.9
- N-O: COC(=O)c1nnsc1[NH] + [OH] (hydroxyl radical) | 52.5

## CC(C)(C)CC#CCc1ccccc1

- C-C: [CH2]C(C)(C)C + [C]#CCc1ccccc1 | 126.7
- C-H: CC(C)(C)CC#CCc1cc[c]cc1 + [H] (hydrogen atom) | 112.9
- C-H: CC(C)(C)CC#CCc1c[c]ccc1 + [H] (hydrogen atom) | 112.4
- C-H: CC(C)(C)CC#CCc1[c]cccc1 + [H] (hydrogen atom) | 112.4
- C-C: [C]#CCC(C)(C)C + [CH2]c1ccccc1 (benzyl radical) | 111.9
- C-H: [CH2]C(C)(C)CC#CCc1ccccc1 + [H] (hydrogen atom) | 102.7
- C-C: [CH2]C#CCC(C)(C)C + [c]1ccccc1 (phenyl radical) | 91.0
- C-H: CC(C)(C)[CH]C#CCc1ccccc1 + [H] (hydrogen atom) | 89.7
- C-C: [CH3] (methyl radical) + C[C](C)CC#CCc1ccccc1 | 89.4
- C-H: CC(C)(C)CC#C[CH]c1ccccc1 + [H] (hydrogen atom) | 78.8
- C-C: C[C](C)C (tert-butyl radical) + [CH2]C#CCc1ccccc1 | 77.1